Reaction enthalpies from bond strengths (calculated, isolated molecules, 298.15 K, bond dissociation enthalpies in kcal/mol, ±0.6 kcal/mol):

COc1cc([N+](=O)[O-])ccn1 + hydrogen chloride (Cl) → O=[N+]([O-])c1ccnc(OCCl)c1 + hydrogen ([H][H]); broken C-H in COc1cc([N+](=O)[O-])ccn1 99.0, Cl-H in hydrogen chloride (Cl) 103.0; formed C-Cl in O=[N+]([O-])c1ccnc(OCCl)c1 82.4, H-H in hydrogen ([H][H]) 104.1; ΔH 202.0 - 186.5 = 15.5 kcal/mol

COc1ccnc(C(C)(C)C)c1 + bromine (BrBr) → COc1ccnc(Br)c1 + CC(C)(C)Br; broken C-C in COc1ccnc(C(C)(C)C)c1 95.8, Br-Br in bromine (BrBr) 46.0; formed C-Br in COc1ccnc(Br)c1 77.5, C-Br in CC(C)(C)Br 71.1; ΔH 141.8 - 148.6 = -6.8 kcal/mol